Effects of one substituent (computed, gas phase, 298.15 K, ±0.6 kcal/mol)

Bond dissociation enthalpy:

substituent: molecule, product, bond dissociation enthalpy (kcal/mol)
acetyl: CC(=O)CNC(=O)C(N)Cc1ccccc1, [CH2]C(C)=O + [NH]C(=O)C(N)Cc1ccccc1, 93.6
methyl: CCNC(=O)C(N)Cc1ccccc1, [CH2]C + [NH]C(=O)C(N)Cc1ccccc1, 99.3
methoxy: COCNC(=O)C(N)Cc1ccccc1, [CH2]OC + [NH]C(=O)C(N)Cc1ccccc1, 100.0
hydroxy: NC(Cc1ccccc1)C(=O)NCO, [NH]C(=O)C(N)Cc1ccccc1 + [CH2]O, 101.0
acetoxy: CC(=O)OCNC(=O)C(N)Cc1ccccc1, [CH2]OC(C)=O + [NH]C(=O)C(N)Cc1ccccc1, 101.8

Deprotonation enthalpy:

substituent: molecule, product, deprotonation enthalpy (kcal/mol)
nitro: CSc1ccc([N+](=O)[O-])[nH]1, CSc1ccc([N+](=O)[O-])[n-]1, 330.8
acetyl: CSc1ccc(C(C)=O)[nH]1, CSc1ccc(C(C)=O)[n-]1, 342.5
phenyl: CSc1ccc(-c2ccccc2)[nH]1, CSc1ccc(-c2ccccc2)[n-]1, 343.0
2-hydroxyethyl: CSc1ccc(CCO)[nH]1, CSc1ccc(CCO)[n-]1, 345.2
dimethylamino: CSc1ccc(N(C)C)[nH]1, CSc1ccc(N(C)C)[n-]1, 348.7

nitro: CCSC[N+](=O)[O-], CCS[CH-][N+](=O)[O-], 345.9
methylsulfonyl: CCSCS(C)(=O)=O, CCS[CH-]S(C)(=O)=O, 354.3
acetyl: CCSCC(C)=O, CCS[CH-]C(C)=O, 356.2
methoxycarbonyl: CCSCC(=O)OC, CCS[CH-]C(=O)OC, 358.7
carbamoyl: CCSCC(N)=O, CCS[CH-]C(N)=O, 361.5